## Reaction thermochemistry (calculated, isolated molecules, 298.15 K, ±0.03 eV)

reaction: type | ΔH (eV) | Gibbs energy of reaction (eV)
Cc1ccc(-c2ccn[nH]2)cc1 + O[N+](=O)[O-] = Cc1ccc(-c2[nH]ncc2[N+](=O)[O-])cc1 + O: nitration of the aromatic ring with nitric acid | -1.168 | -1.095
Cc1ccc(-c2ccn[nH]2)cc1 + ClCl = Cc1ccc(-c2cc(Cl)n[nH]2)cc1 + Cl: chlorination of the aromatic ring | -1.208 | -1.184
Cc1ccc(-c2ccn[nH]2)cc1 + ClCl = Cc1ccc(-c2ccn[nH]2)cc1Cl + Cl: chlorination of the aromatic ring | -1.299 | -1.248
Cc1ccc(-c2ccn[nH]2)cc1 + ClCl = ClCc1ccc(-c2ccn[nH]2)cc1 + Cl: chlorination of a saturated carbon | -1.168 | -1.123
Cc1ccc(-c2ccn[nH]2)cc1 + O[N+](=O)[O-] = Cc1ccc(-c2ccn[nH]2)c([N+](=O)[O-])c1 + O: nitration of the aromatic ring with nitric acid | -1.143 | -1.067